Computed bonds broken and formed (gas phase, 298.15 K, bond dissociation enthalpies in kJ/mol, ±3 kJ/mol)

CC(C)(C)c1c[nH]c2cc(C(N)=O)ccc12 + hydrogen, [H][H] → ammonia, N + CC(C)(C)c1c[nH]c2cc(C=O)ccc12
Broken: N-C in CC(C)(C)c1c[nH]c2cc(C(N)=O)ccc12 407, H-H in hydrogen, [H][H] 435
Formed: N-H in ammonia, N 449, C-H in CC(C)(C)c1c[nH]c2cc(C=O)ccc12 380
ΔH = 842 - 829 = 13 kJ/mol

CC(C)(C)c1c[nH]c2cc(C=O)ccc12 + hydrogen sulfide, S → O=Cc1ccc2c(S)c[nH]c2c1 + isobutane, CC(C)C
Broken: C-C in CC(C)(C)c1c[nH]c2cc(C=O)ccc12 447, S-H in hydrogen sulfide, S 380
Formed: C-S in O=Cc1ccc2c(S)c[nH]c2c1 399, C-H in isobutane, CC(C)C 405
ΔH = 827 - 804 = 23 kJ/mol